# Computed bond dissociation enthalpy by substituent (gas phase, 298.15 K, ±3 kJ/mol)

substituent: molecule; product; bond dissociation enthalpy (kJ/mol)
cyano: N#Cc1cccc(C(=O)OCC(N)=O)c1; N#Cc1cccc([C]=O)c1 + NC(=O)C[O]; 411.6
methoxycarbonyl: COC(=O)c1cccc(C(=O)OCC(N)=O)c1; COC(=O)c1cccc([C]=O)c1 + NC(=O)C[O]; 410.8
H: NC(=O)COC(=O)c1ccccc1; NC(=O)C[O] + O=[C]c1ccccc1; 410.2
hydroxy: NC(=O)COC(=O)c1cccc(O)c1; NC(=O)C[O] + O=[C]c1cccc(O)c1; 410.9
isopropyl: CC(C)c1cccc(C(=O)OCC(N)=O)c1; CC(C)c1cccc([C]=O)c1 + NC(=O)C[O]; 410.0
formyl: NC(=O)COC(=O)c1cccc(C=O)c1; NC(=O)C[O] + O=[C]c1cccc(C=O)c1; 412.9
ethyl: CCc1cccc(C(=O)OCC(N)=O)c1; CCc1cccc([C]=O)c1 + NC(=O)C[O]; 410.2
methyl: Cc1cccc(C(=O)OCC(N)=O)c1; Cc1cccc([C]=O)c1 + NC(=O)C[O]; 410.1